Computed geometry and vibrations (isolated molecules, Å, at the energy minimum)

**CC(=O)N[C@@H]1C[N@]1C(C)C, C7H14N2O**

24
C7H14N2O
C 1.2726 2.6443 1.8191
C 1.4119 1.2161 1.3529
O 1.7850 0.3138 2.0762
N 1.1011 1.0096 0.0377
C 1.3482 -0.2459 -0.5915
C 0.8207 -0.4391 -1.9590
N 0.2738 -1.2047 -0.8425
C -1.0781 -0.8483 -0.4195
C -2.0648 -1.5284 -1.3513
C -1.2635 -1.2899 1.0210
H 1.2178 2.6543 2.9020
H 0.3875 3.1206 1.4001
H 2.1481 3.2130 1.5069
H 0.8692 1.8039 -0.5292
H 2.2753 -0.7015 -0.2769
H 1.3821 -0.9916 -2.6984
H 0.2049 0.3662 -2.3509
H -1.2266 0.2390 -0.4813
H -1.9365 -2.6092 -1.3024
H -1.9126 -1.2129 -2.3835
H -3.0878 -1.2851 -1.0663
H -0.5113 -0.8426 1.6686
H -2.2531 -1.0085 1.3809
H -1.1640 -2.3731 1.0874

Vibrational wavenumbers, cm⁻¹: 28, 62, 72, 86, 154, 199, 224, 247, 268, 338, 344, 405, 423, 443, 495, 584, 630, 677, 734, 849, 899, 920, 938, 970, 972, 1000, 1050, 1061, 1082, 1120, 1126, 1159, 1192, 1209, 1228, 1273, 1334, 1366, 1378, 1390, 1408, 1412, 1423, 1477, 1490, 1496, 1497, 1503, 1511, 1520, 1534, 1765, 2962, 3036, 3040, 3052, 3087, 3113, 3116, 3122, 3125, 3129, 3172, 3189, 3201, 3656
Zero-point energy: 550 kJ/mol
Entropy at 298.15 K (vibrations below 60 cm^-1 counted as 60): 444.6 J/(mol K)
Rotational constants (GHz): 2.234, 0.837, 0.730

**CCCC#N, C4H7N**

12
C4H7N
C 1.3869 -0.0717 0.2373
C -0.0245 -0.3044 0.7520
C -1.0681 -0.2857 -0.3676
C -1.1236 1.0148 -1.0369
N -1.1440 2.0530 -1.5454
H 2.1053 -0.0890 1.0543
H 1.4653 0.8938 -0.2611
H 1.6717 -0.8436 -0.4779
H -0.0899 -1.2718 1.2501
H -0.2854 0.4540 1.4903
H -0.8333 -1.0417 -1.1175
H -2.0605 -0.5078 0.0224

Vibrational wavenumbers, cm⁻¹: 110, 175, 265, 353, 372, 556, 771, 859, 887, 934, 1073, 1110, 1135, 1263, 1297, 1368, 1383, 1428, 1481, 1499, 1511, 1516, 2296, 3041, 3055, 3061, 3095, 3111, 3121, 3128
Zero-point energy: 271 kJ/mol
Entropy at 298.15 K (vibrations below 60 cm^-1 counted as 60): 315.3 J/(mol K)
Rotational constants (GHz): 10.126, 3.292, 2.729